Conformers of C=CC[C@H](/C=C\c1ccco1)OC=C (computed, gas phase, atoms numbered as in the SMILES, hydrogens last, from a machine-learned potential, ±0.1 kcal/mol):

{"conformer": "1", "shape": "C1-C2-C3-C4 -117°; C2-C3-C4-C5 60°; C3-C4-C5-C6 87°; C5-C6-C7-C8 175°; C3-C4-O12-C13 -164°", "delta_e_kcal_per_mol": 0.00}
{"conformer": "2", "shape": "C1-C2-C3-C4 -121°; C2-C3-C4-C5 -174°; C3-C4-C5-C6 86°; C5-C6-C7-C8 175°; C3-C4-O12-C13 -163°", "delta_e_kcal_per_mol": 0.04}
{"conformer": "3", "shape": "C1-C2-C3-C4 -122°; C2-C3-C4-C5 -66°; C3-C4-C5-C6 106°; C5-C6-C7-C8 176°; C3-C4-O12-C13 -164°", "delta_e_kcal_per_mol": 0.05}
{"conformer": "4", "shape": "C1-C2-C3-C4 -121°; C2-C3-C4-C5 -174°; C3-C4-C5-C6 90°; C5-C6-C7-C8 -16°; C3-C4-O12-C13 -164°", "delta_e_kcal_per_mol": 0.71}
{"conformer": "5", "shape": "C1-C2-C3-C4 120°; C2-C3-C4-C5 -67°; C3-C4-C5-C6 107°; C5-C6-C7-C8 177°; C3-C4-O12-C13 -170°", "delta_e_kcal_per_mol": 1.57}